## Bond lengths and angles, computed (isolated molecules, atoms numbered as in the SMILES, hydrogens last)

### C=CC[SiH2]OCP(C)C

| bond | length (Å) |
| --- | --- |
| C1=C2 | 1.333 |
| C2-C3 | 1.495 |
| C3-Si4 | 1.873 |
| Si4-O5 | 1.639 |
| O5-C6 | 1.423 |
| C6-P7 | 1.845 |
| P7-C8 | 1.834 |
| P7-C9 | 1.834 |

| angle | value (degrees) |
| --- | --- |
| C1-C2-C3 | 124.8 |
| C2-C3-Si4 | 112.1 |
| C3-Si4-O5 | 111.5 |
| Si4-O5-C6 | 121.3 |
| O5-C6-P7 | 113.0 |
| C6-P7-C8 | 99.0 |
| C6-P7-C9 | 99.0 |
| C8-P7-C9 | 99.4 |

### CCc1cccc(NC(=O)CC(C)C)c1

| bond | length (Å) |
| --- | --- |
| C1-C2 | 1.528 |
| C2-C3 | 1.505 |
| C3:C4 | 1.392 |
| C4:C5 | 1.391 |
| C5:C6 | 1.385 |
| C6:C7 | 1.397 |
| C7-N8 | 1.407 |
| N8-C9 | 1.368 |
| C9=O10 | 1.217 |
| C9-C11 | 1.515 |
| C11-C12 | 1.529 |
| C12-C13 | 1.522 |
| C12-C14 | 1.523 |
| C7:C15 | 1.394 |
| C15:C3 | 1.396 |

| angle | value (degrees) |
| --- | --- |
| C1-C2-C3 | 111.7 |
| C2-C3-C4 | 120.7 |
| C2-C3-C15 | 119.4 |
| C4-C3-C15 | 119.8 |
| C3-C4-C5 | 120.1 |
| C4-C5-C6 | 120.3 |
| C5-C6-C7 | 120.0 |
| C6-C7-N8 | 116.9 |
| C6-C7-C15 | 119.8 |
| N8-C7-C15 | 123.3 |
| C7-N8-C9 | 129.0 |
| N8-C9-O10 | 124.0 |
| N8-C9-C11 | 114.6 |
| O10-C9-C11 | 121.4 |

### FC(F)(F)Oc1csnn1

| bond | length (Å) |
| --- | --- |
| F1-C2 | 1.332 |
| C2-F3 | 1.332 |
| C2-F4 | 1.313 |
| C2-O5 | 1.353 |
| O5-C6 | 1.367 |
| C6:C7 | 1.368 |
| C7:S8 | 1.686 |
| S8:N9 | 1.674 |
| N9:N10 | 1.288 |
| N10:C6 | 1.355 |

| angle | value (degrees) |
| --- | --- |
| F1-C2-F3 | 107.3 |
| F1-C2-F4 | 108.9 |
| F1-C2-O5 | 112.1 |
| F3-C2-F4 | 108.9 |
| F3-C2-O5 | 112.1 |
| F4-C2-O5 | 107.4 |
| C2-O5-C6 | 118.0 |
| O5-C6-C7 | 130.1 |
| O5-C6-N10 | 114.3 |
| C7-C6-N10 | 115.6 |
| C6-C7-S8 | 106.4 |
| C7-S8-N9 | 93.5 |
| S8-N9-N10 | 111.7 |
| N9-N10-C6 | 112.9 |